**Deprotonation enthalpies, calculated (isolated molecules, 298.15 K, machine-learned potential, ±2 kJ/mol)**

CSCNC(=O)C(N)Br

ion formed,atom,deprotonation enthalpy (kJ/mol)
CSC[N-]C(=O)C(N)Br,N,1433
CSCNC(=O)[C-](N)Br,C,1522

CSCNC(=O)C(N)C#N

ion formed,atom,deprotonation enthalpy (kJ/mol)
CSC[N-]C(=O)C(N)C#N,N,1418
CSCNC(=O)[C-](N)C#N,C,1424
CSCNC(=O)C([NH-])C#N,N,1501

CSCNC(=O)C(N)C(=O)O

ion formed,atom,deprotonation enthalpy (kJ/mol)
CSCNC(=O)C(N)C(=O)[O-],O,1371
CSC[N-]C(=O)C(N)C(=O)O,N,1404
CSCNC(=O)[C-](N)C(=O)O,C,1408

CSCNC(=O)C(N)C(C)C

ion formed,atom,deprotonation enthalpy (kJ/mol)
CSC[N-]C(=O)C(N)C(C)C,N,1469
CSCNC(=O)[C-](N)C(C)C,C,1548

CSCNC(=O)C(N)C(F)(F)F

ion formed,atom,deprotonation enthalpy (kJ/mol)
CSC[N-]C(=O)C(N)C(F)(F)F,N,1433
CSCNC(=O)[C-](N)C(F)(F)F,C,1475

CSCNC(=O)C(N)C(N)=O

ion formed,atom,deprotonation enthalpy (kJ/mol)
CSCNC(=O)C(N)C([NH-])=O,N,1445
CSCNC(=O)[C-](N)C(N)=O,C,1448
CSC[N-]C(=O)C(N)C(N)=O,N,1453
CSCNC(=O)C([NH-])C(N)=O,N,1541